Enthalpies of isomers (calculated, gas phase, 298.15 K)

C19H23N5 (±1.4 kJ/mol):

isomer: enthalpy above the lowest of these (kJ/mol)
CN(c1ccc2ccnnc2n1)[C@@H]1CC[C@@H]2C[C@@H](C#N)CC[C@H]2C1: 0
CN(c1ccc2ccnnc2n1)[C@@H]1CC[C@@H]2C[C@H](C#N)CC[C@H]2C1: 8
CN(c1ccc2ccnnc2n1)[C@@H]1CC[C@@H]2C[C@H](C#N)CC[C@@H]2C1: 17
CN(c1ccc2ccnnc2n1)[C@@H]1CC[C@@H]2C[C@@H](C#N)CC[C@@H]2C1: 19

C9H14N2O2S (±3 kJ/mol):

NCS(=O)(=O)NCCc1ccccc1: 0
CCNS(=O)(=O)c1cccc(CN)c1: 16
Cc1cc(S(N)(=O)=O)ccc1N(C)C: 28

C11H11NO2 (±1 kJ/mol):

C=C[C@@H]1C[C@H]1c1ccc([N+](=O)[O-])cc1: 0
C=C[C@@H]1C[C@@H]1c1ccc([N+](=O)[O-])cc1: 0